Conformers of C1CC[C@H]2CC[C@H]3CSCCCC[C@H]3[C@H]2CC1, calculated (gas phase, atoms numbered as in the SMILES, hydrogens last, from a machine-learned potential, ±0.4 kJ/mol):

conformer: shape, ΔE (kJ/mol)
1: C3 on C4 axial; C8 on C7 equatorial; C13 on C14 axial; C16 on C15 equatorial, 0.0
2: differs in other angles, 4.0
3: C3 on C4 axial; C8 on C7 equatorial; C13 on C14 axial; C16 on C15 equatorial, 8.8
4: C3 on C4 equatorial; C8 on C7 axial; C13 on C14 equatorial; C16 on C15 axial, 9.9
5: differs in other angles, 16.7